Geometry, computed (gas phase, Å, at the energy minimum)

CSc1cnc2c(n1)C[C@@H](N(C)C)CC[C@@H]2CO, C13H21N3OS

Rotational constants (GHz): 0.407, 0.307, 0.186

39
CSc1cnc2c(n1)C[C@@H](N(C)C)CC[C@@H]2CO C13H21N3OS
H 2.026 0.293 1.687
N 1.593 2.252 -0.981
H -0.092 -1.455 -1.086
H -3.438 2.312 -1.998
H -1.880 -4.161 1.190
H 3.881 1.349 0.064
C -0.712 2.807 -1.115
C 0.640 3.154 -1.177
C -3.424 3.093 -1.244
C 3.697 0.547 -0.657
H 1.236 -2.006 2.269
H 2.176 -0.868 -1.118
H -4.237 3.794 -1.413
C -2.538 -1.704 1.820
O 3.908 0.995 -1.978
N -1.092 1.555 -0.878
C 1.224 0.990 -0.720
H -3.076 -1.368 0.920
C -0.301 -1.189 1.054
H 1.360 -2.471 0.582
N -1.213 -2.225 1.542
S -1.914 4.059 -1.371
C -0.582 -0.756 -0.403
H 4.427 -0.241 -0.475
H -0.475 -0.321 1.697
H -2.464 -0.863 2.508
H -3.511 2.649 -0.257
H -1.800 -3.180 -0.279
H -1.652 -0.790 -0.602
H 3.360 1.781 -2.068
H 0.947 4.169 -1.392
C 2.197 -0.551 1.013
H 3.168 -0.971 1.286
C 2.302 -0.026 -0.428
C 1.145 -1.631 1.249
H -0.314 -3.793 0.476
H -3.135 -2.483 2.291
C -1.304 -3.390 0.680
C -0.131 0.642 -0.687

CSc1cnc2c(n1)CC[C@@H]2C(F)F, C9H10F2N2S

Rotational constants (GHz): 1.586, 0.317, 0.293

24
CSc1cnc2c(n1)CC[C@@H]2C(F)F C9H10F2N2S
H 2.451 -0.430 -2.450
H -5.154 -0.658 1.185
H 2.670 2.049 0.279
C -0.068 0.234 0.376
C 0.591 1.518 0.781
C 2.095 1.199 0.637
C 2.519 0.395 -1.743
C -1.710 -1.268 0.070
S -3.366 -1.821 0.233
C 0.832 -0.620 -0.243
H -3.629 -0.193 1.981
H 0.283 2.313 0.101
H 2.500 0.909 1.604
N 0.481 -1.809 -0.736
H -4.037 0.480 0.391
F 1.666 1.375 -2.155
C -4.111 -0.394 1.030
H 2.975 -0.716 -0.021
H -1.128 -3.085 -0.952
F 3.774 0.916 -1.809
H 0.317 1.818 1.791
C 2.201 -0.010 -0.322
C -0.797 -2.127 -0.571
N -1.355 -0.074 0.544

CSc1cnc2c(n1)NCC2, C7H9N3S

Rotational constants (GHz): 2.408, 0.620, 0.499

20
CSc1cnc2c(n1)NCC2 C7H9N3S
C -1.358 -1.821 1.680
C -0.710 1.842 -0.880
N 0.829 0.048 -0.430
N -1.643 1.387 -0.026
H -0.932 2.751 -1.420
C -0.102 -0.372 0.409
H -1.330 -2.265 2.671
H -2.028 0.036 2.611
C 0.502 1.179 -1.077
H 3.782 1.097 -2.742
H 3.413 0.787 -1.028
H -3.161 -0.584 1.405
C 3.028 0.745 -2.042
H 2.741 -0.273 -2.283
H 0.603 -2.218 0.914
C -1.330 0.277 0.608
N -0.000 -1.476 1.227
S 1.633 1.860 -2.237
C -2.108 -0.474 1.649
H -1.828 -2.527 0.990

CSc1cnc2ncnc(C(=O)O)c2c1, C9H7N3O2S

Rotational constants (GHz): 0.852, 0.417, 0.280

22
CSc1cnc2ncnc(C(=O)O)c2c1 C9H7N3O2S
N 1.684 -2.457 -0.052
C -0.544 1.725 -0.663
C 0.749 -1.620 0.349
O -0.936 -1.480 2.058
H 3.192 -2.793 -1.426
C -0.459 0.573 0.073
O 0.355 -3.289 1.993
H -1.097 0.364 0.915
H -3.279 3.217 1.299
C -2.570 2.433 1.047
C 0.520 -0.383 -0.299
H 0.287 2.808 -2.349
N 1.264 1.037 -2.130
H 1.084 -3.570 1.409
C 2.430 -2.091 -1.119
N 2.319 -0.980 -1.805
C 1.363 -0.112 -1.405
C -0.041 -2.100 1.548
C 0.353 1.897 -1.763
H -3.110 1.520 0.810
H -1.902 2.268 1.890
S -1.663 3.034 -0.381

CSc1cncc([C@@H](O)/N=N/[C@@H]2OCCCCC[C@@H]2C(N)=O)n1, C14H21N5O3S

Rotational constants (GHz): 0.412, 0.159, 0.137

44
CSc1cncc([C@@H](O)/N=N/[C@@H]2OCCCCC[C@@H]2C(N)=O)n1 C14H21N5O3S
H 3.374 -3.597 0.405
H 0.710 -3.724 1.819
C 2.309 -3.352 0.386
O 0.703 -0.580 1.607
C -2.244 3.437 0.902
H -3.020 0.212 -1.167
O 0.770 -0.255 -2.681
C 2.200 -1.995 -0.308
C -1.328 3.470 -1.603
N 1.228 0.907 -0.798
H 1.223 0.926 0.208
C -2.333 2.332 0.078
H -3.500 1.129 1.431
H -2.301 1.960 -3.854
C -1.222 2.044 -3.944
C 2.036 -2.311 2.762
C 1.777 -3.495 1.822
H -2.619 3.414 1.916
H 1.838 -4.116 -0.238
H 2.254 -4.381 2.244
H 1.167 -0.508 3.558
N -1.877 2.341 -1.180
H -0.720 1.200 -3.480
H -0.782 5.512 -1.120
C -1.233 4.596 -0.761
H 0.265 -2.204 -1.257
C 0.921 -1.277 2.827
N -1.286 -0.590 0.256
C -2.866 0.997 0.557
O -3.598 0.331 -0.404
C -0.035 -1.271 0.644
C 0.791 -1.488 -0.625
S -0.671 3.596 -3.220
H -0.014 -1.752 3.140
N -1.689 4.584 0.479
H -0.940 2.107 -4.993
H 1.243 1.768 -1.318
H -0.368 -2.237 1.026
H 2.974 -1.815 2.503
C 0.906 -0.224 -1.469
H 2.712 -1.236 0.285
N -1.647 0.290 1.039
H 2.157 -2.685 3.782
H 2.738 -2.061 -1.255

CSc1cncc([C@@H](O)/N=N/[C@H]2OCCCCC[C@H]2C(N)=O)n1, C14H21N5O3S

Rotational constants (GHz): 0.404, 0.148, 0.126

44
CSc1cncc([C@@H](O)/N=N/[C@H]2OCCCCC[C@H]2C(N)=O)n1 C14H21N5O3S
C -1.764 3.064 1.041
N -0.287 -1.187 0.602
H 5.137 0.513 -0.457
H -3.134 0.511 3.077
C -0.351 1.161 -0.056
N 1.018 1.252 1.996
C 2.869 -2.521 -3.598
H 3.524 -2.339 -4.441
H -1.994 -0.225 -0.122
H -3.390 -0.709 1.823
H -0.017 0.840 -1.045
C -1.150 0.004 0.532
H 1.425 -2.451 1.131
O 1.839 2.084 0.069
C 1.293 -2.930 -1.505
H -0.540 3.152 -0.738
N 2.268 -2.024 -1.344
H 0.272 0.781 2.477
H -3.633 1.030 0.110
H -4.767 1.256 1.407
H 1.867 1.495 2.472
C 4.266 -0.119 -0.611
H -3.854 3.376 0.667
C 1.108 -3.613 -2.689
O 1.092 -3.320 0.874
C 3.064 -1.827 -2.384
C -2.992 0.291 2.020
H -2.002 2.220 -0.949
C -3.705 1.318 1.160
H -1.151 2.771 1.891
N -0.538 -1.987 -0.306
C -3.241 2.762 1.331
S 4.402 -0.706 -2.303
N 1.903 -3.405 -3.753
H -3.467 3.094 2.347
H 0.318 -4.343 -2.798
H 4.290 -0.960 0.076
O -1.577 0.282 1.841
H -0.227 -4.025 -0.464
C 0.392 -3.143 -0.305
C -1.196 2.437 -0.244
H 3.362 0.467 -0.475
C 0.939 1.525 0.676
H -1.670 4.148 0.964